## Heats of reaction (calculated, isolated molecules, 298.15 K, from a machine-learned potential, ±0.8 kcal/mol)

| reaction | heat of reaction (kcal/mol) |
| --- | --- |
| C=CCNS(=O)(=O)c1cccc(CN)c1 + water, O ⇌ CC(O)CNS(=O)(=O)c1cccc(CN)c1 | -13.9 |
| C=CCNS(=O)(=O)c1cccc(CN)c1 + nitric acid, O[N+](=O)[O-] ⇌ C=CCNS(=O)(=O)c1ccc([N+](=O)[O-])c(CN)c1 + water, O | -26.4 |
| C=CCNS(=O)(=O)c1cccc(CN)c1 + bromine, BrBr ⇌ NCc1cccc(S(=O)(=O)NCC(Br)CBr)c1 | -30.1 |
| C=CCNS(=O)(=O)c1cccc(CN)c1 + hydrogen bromide, Br ⇌ CC(Br)CNS(=O)(=O)c1cccc(CN)c1 | -20.8 |
| C=CCNS(=O)(=O)c1cccc(CN)c1 + chlorine, ClCl ⇌ C=CC(Cl)NS(=O)(=O)c1cccc(CN)c1 + hydrogen chloride, Cl | -30.9 |
| C=CCNS(=O)(=O)c1cccc(CN)c1 + hydrogen, [H][H] ⇌ CCCNS(=O)(=O)c1cccc(CN)c1 | -30.9 |
| C=CCNS(=O)(=O)c1cccc(CN)c1 + chlorine, ClCl ⇌ C=CCNS(=O)(=O)c1cc(Cl)cc(CN)c1 + hydrogen chloride, Cl | -28.8 |
| C=CCNS(=O)(=O)c1cccc(CN)c1 + nitric acid, O[N+](=O)[O-] ⇌ C=CCNS(=O)(=O)c1cccc(CN)c1[N+](=O)[O-] + water, O | -24.3 |
| C=CCNS(=O)(=O)c1cccc(Cl)c1 + hydrogen chloride, Cl ⇌ CC(Cl)CNS(=O)(=O)c1cccc(Cl)c1 | -19.0 |
| C=CCNS(=O)(=O)c1cccc(Cl)c1 + hydrogen chloride, Cl ⇌ O=S(=O)(NCCCCl)c1cccc(Cl)c1 | -15.8 |
| C=CCNS(=O)(=O)c1cccc(Cl)c1 + methane, C ⇌ propene, C=CC + CNS(=O)(=O)c1cccc(Cl)c1 | 3.7 |
| C=CCNS(=O)(=O)c1cccc(Cl)c1 + nitric acid, O[N+](=O)[O-] ⇌ C=CCNS(=O)(=O)c1cccc(Cl)c1[N+](=O)[O-] + water, O | -20.7 |
| C=CCNS(=O)(=O)c1cccc(Cl)c1 + hydrogen, [H][H] ⇌ CCCNS(=O)(=O)c1cccc(Cl)c1 | -30.9 |
| C=CCNS(=O)(=O)c1cccc(Cl)c1 + hydrogen bromide, Br ⇌ CC(Br)CNS(=O)(=O)c1cccc(Cl)c1 | -20.8 |
| C=CCNS(=O)(=O)c1cccc(Cl)c1 + nitric acid, O[N+](=O)[O-] ⇌ C=CCNS(=O)(=O)c1cc(Cl)cc([N+](=O)[O-])c1 + water, O | -27.1 |
| C=CCNS(=O)(=O)c1cccc(Cl)c1 + chlorine, ClCl ⇌ C=CCNS(=O)(=O)c1cc(Cl)ccc1Cl + hydrogen chloride, Cl | -26.2 |